# Calculated tautomeric equilibria (gas phase, 298.15 K, ±0.02 eV)

{"tautomer_a": "C=C(O)N1CC(=C(O)OC)C=C1O", "tautomer_b": "COC(=O)C1CC(=O)N(C(C)=O)C1", "delta_h_a_to_b_ev": -2.974, "delta_g_a_to_b_ev": -2.954}
{"tautomer_a": "COC(=O)C1C=C(O)N(C(C)=O)C1", "tautomer_b": "COC(=O)C1CC(=O)N(C(C)=O)C1", "delta_h_a_to_b_ev": -0.752, "delta_g_a_to_b_ev": -0.767}
{"tautomer_a": "COC(O)=C1CC(=O)N(C(C)=O)C1", "tautomer_b": "COC(=O)C1CC(=O)N(C(C)=O)C1", "delta_h_a_to_b_ev": -1.177, "delta_g_a_to_b_ev": -1.150}
{"tautomer_a": "C=C(O)N1CC(C(=O)OC)C=C1O", "tautomer_b": "COC(=O)C1CC(=O)N(C(C)=O)C1", "delta_h_a_to_b_ev": -1.957, "delta_g_a_to_b_ev": -1.975}
{"tautomer_a": "COC(=O)C1C=C(O)N(C(C)C)C1", "tautomer_b": "COC(=O)C1CC(=O)N(C(C)C)C1", "delta_h_a_to_b_ev": -1.197, "delta_g_a_to_b_ev": -1.197}
{"tautomer_a": "COC(O)=C1C=C(O)N(C(C)C)C1", "tautomer_b": "COC(=O)C1CC(=O)N(C(C)C)C1", "delta_h_a_to_b_ev": -2.237, "delta_g_a_to_b_ev": -2.207}
{"tautomer_a": "COC(O)=C1CC(=O)N(C(C)C)C1", "tautomer_b": "COC(=O)C1CC(=O)N(C(C)C)C1", "delta_h_a_to_b_ev": -1.154, "delta_g_a_to_b_ev": -1.115}
{"tautomer_a": "COC(O)=C1CC(=O)N(C2CC2)C1", "tautomer_b": "COC(=O)C1CC(=O)N(C2CC2)C1", "delta_h_a_to_b_ev": -1.154, "delta_g_a_to_b_ev": -1.125}
{"tautomer_a": "COC(O)=C1C=C(O)N(C2CC2)C1", "tautomer_b": "COC(=O)C1CC(=O)N(C2CC2)C1", "delta_h_a_to_b_ev": -2.147, "delta_g_a_to_b_ev": -2.129}
{"tautomer_a": "COC(=O)C1C=C(O)N(C2CC2)C1", "tautomer_b": "COC(=O)C1CC(=O)N(C2CC2)C1", "delta_h_a_to_b_ev": -1.094, "delta_g_a_to_b_ev": -1.107}
{"tautomer_a": "COC(O)=C1C=C(O)N(C=O)C1", "tautomer_b": "COC(=O)C1CC(=O)N(C=O)C1", "delta_h_a_to_b_ev": -1.816, "delta_g_a_to_b_ev": -1.811}
{"tautomer_a": "COC(O)=C1CC(=O)N(C=O)C1", "tautomer_b": "COC(=O)C1CC(=O)N(C=O)C1", "delta_h_a_to_b_ev": -1.159, "delta_g_a_to_b_ev": -1.132}
{"tautomer_a": "COC(=O)C1C=C(O)N(C=O)C1", "tautomer_b": "COC(=O)C1CC(=O)N(C=O)C1", "delta_h_a_to_b_ev": -0.805, "delta_g_a_to_b_ev": -0.832}
{"tautomer_a": "COC(O)=C1C=C(O)N(CN)C1", "tautomer_b": "COC(=O)C1CC(=O)N(CN)C1", "delta_h_a_to_b_ev": -2.097, "delta_g_a_to_b_ev": -2.112}
{"tautomer_a": "COC(O)=C1CC(=O)N(CN)C1", "tautomer_b": "COC(=O)C1CC(=O)N(CN)C1", "delta_h_a_to_b_ev": -1.155, "delta_g_a_to_b_ev": -1.121}
{"tautomer_a": "COC(=O)C1C=C(O)N(CN)C1", "tautomer_b": "COC(=O)C1CC(=O)N(CN)C1", "delta_h_a_to_b_ev": -1.047, "delta_g_a_to_b_ev": -1.090}
{"tautomer_a": "COC(=O)C1C=C(O)N(CO)C1", "tautomer_b": "COC(=O)C1CC(=O)N(CO)C1", "delta_h_a_to_b_ev": -1.149, "delta_g_a_to_b_ev": -1.176}
{"tautomer_a": "COC(O)=C1CC(=O)N(CO)C1", "tautomer_b": "COC(=O)C1CC(=O)N(CO)C1", "delta_h_a_to_b_ev": -1.156, "delta_g_a_to_b_ev": -1.128}
{"tautomer_a": "COC(O)=C1C=C(O)N(CO)C1", "tautomer_b": "COC(=O)C1CC(=O)N(CO)C1", "delta_h_a_to_b_ev": -2.193, "delta_g_a_to_b_ev": -2.192}
{"tautomer_a": "COC(=O)C1C=C(O)N(Cc2ccccc2)C1", "tautomer_b": "COC(=O)C1CC(=O)N(Cc2ccccc2)C1", "delta_h_a_to_b_ev": -1.216, "delta_g_a_to_b_ev": -1.200}
{"tautomer_a": "COC(O)=C1CC(=O)N(Cc2ccccc2)C1", "tautomer_b": "COC(=O)C1CC(=O)N(Cc2ccccc2)C1", "delta_h_a_to_b_ev": -1.161, "delta_g_a_to_b_ev": -1.115}
{"tautomer_a": "COC(O)=C1C=C(O)N(Cc2ccccc2)C1", "tautomer_b": "COC(=O)C1CC(=O)N(Cc2ccccc2)C1", "delta_h_a_to_b_ev": -2.262, "delta_g_a_to_b_ev": -2.220}
{"tautomer_a": "COC(O)=C1CC(=O)N(N)C1", "tautomer_b": "COC(=O)C1CC(=O)N(N)C1", "delta_h_a_to_b_ev": -1.162, "delta_g_a_to_b_ev": -1.118}
{"tautomer_a": "COC(O)=C1C=C(O)N(N)C1", "tautomer_b": "COC(=O)C1CC(=O)N(N)C1", "delta_h_a_to_b_ev": -2.059, "delta_g_a_to_b_ev": -2.061}
{"tautomer_a": "COC(=O)C1C=C(O)N(N)C1", "tautomer_b": "COC(=O)C1CC(=O)N(N)C1", "delta_h_a_to_b_ev": -0.993, "delta_g_a_to_b_ev": -1.020}
{"tautomer_a": "COC(O)=C1CC(=O)N(O)C1", "tautomer_b": "COC(=O)C1CC(=O)N(O)C1", "delta_h_a_to_b_ev": -1.160, "delta_g_a_to_b_ev": -1.129}
{"tautomer_a": "COC(=O)C1C=C(O)N(O)C1", "tautomer_b": "COC(=O)C1CC(=O)N(O)C1", "delta_h_a_to_b_ev": -0.935, "delta_g_a_to_b_ev": -0.943}
{"tautomer_a": "COC(O)=C1C=C(O)N(O)C1", "tautomer_b": "COC(=O)C1CC(=O)N(O)C1", "delta_h_a_to_b_ev": -1.988, "delta_g_a_to_b_ev": -1.965}
{"tautomer_a": "C=C(O)ON1CC(=C(O)OC)C=C1O", "tautomer_b": "COC(=O)C1CC(=O)N(OC(C)=O)C1", "delta_h_a_to_b_ev": -2.902, "delta_g_a_to_b_ev": -2.927}
{"tautomer_a": "C=C(O)ON1CC(C(=O)OC)C=C1O", "tautomer_b": "COC(=O)C1CC(=O)N(OC(C)=O)C1", "delta_h_a_to_b_ev": -1.858, "delta_g_a_to_b_ev": -1.906}
{"tautomer_a": "COC(=O)C1C=C(O)N(OC(C)=O)C1", "tautomer_b": "COC(=O)C1CC(=O)N(OC(C)=O)C1", "delta_h_a_to_b_ev": -0.738, "delta_g_a_to_b_ev": -0.782}
{"tautomer_a": "COC(O)=C1C=C(O)N(OC(C)=O)C1", "tautomer_b": "COC(=O)C1CC(=O)N(OC(C)=O)C1", "delta_h_a_to_b_ev": -1.784, "delta_g_a_to_b_ev": -1.819}
{"tautomer_a": "COC(=O)C1C=C(O)N(OC)C1", "tautomer_b": "COC(=O)C1CC(=O)N(OC)C1", "delta_h_a_to_b_ev": -0.847, "delta_g_a_to_b_ev": -0.853}
{"tautomer_a": "COC(O)=C1C=C(O)N(OC)C1", "tautomer_b": "COC(=O)C1CC(=O)N(OC)C1", "delta_h_a_to_b_ev": -1.903, "delta_g_a_to_b_ev": -1.880}
{"tautomer_a": "COC(O)=C1CC(=O)N(OC)C1", "tautomer_b": "COC(=O)C1CC(=O)N(OC)C1", "delta_h_a_to_b_ev": -1.183, "delta_g_a_to_b_ev": -1.155}
{"tautomer_a": "COC(O)=C1CC(=O)N(S(C)(=O)=O)C1", "tautomer_b": "COC(=O)C1CC(=O)N(S(C)(=O)=O)C1", "delta_h_a_to_b_ev": -1.169, "delta_g_a_to_b_ev": -1.113}
{"tautomer_a": "COC(O)=C1C=C(O)N(S(C)(=O)=O)C1", "tautomer_b": "COC(=O)C1CC(=O)N(S(C)(=O)=O)C1", "delta_h_a_to_b_ev": -1.811, "delta_g_a_to_b_ev": -1.779}
{"tautomer_a": "COC(=O)C1C=C(O)N(S(C)(=O)=O)C1", "tautomer_b": "COC(=O)C1CC(=O)N(S(C)(=O)=O)C1", "delta_h_a_to_b_ev": -0.821, "delta_g_a_to_b_ev": -0.820}